Reaction thermochemistry, calculated (gas phase, 298.15 K, ±4 kJ/mol)

| reaction | type | heat of reaction (kJ/mol) | ΔG (kJ/mol) |
| --- | --- | --- | --- |
| Cc1cccc(S(C)(=O)=O)c1CO + O[N+](=O)[O-] (nitric acid) = Cc1c([N+](=O)[O-])ccc(S(C)(=O)=O)c1CO + O (water) | nitration of the aromatic ring with nitric acid | -106 | -99 |
| Cc1cccc(S(C)(=O)=O)c1CO + ClCl (chlorine) = Cc1c(Cl)ccc(S(C)(=O)=O)c1CO + Cl (hydrogen chloride) | chlorination of the aromatic ring | -119 | -117 |
| Cc1cccc(S(C)(=O)=O)c1CO + C (methane) = CO (methanol) + Cc1cccc(S(C)(=O)=O)c1C | exchange of groups with methane | 28 | 16 |
| Cc1cccc(S(C)(=O)=O)c1CO + O[N+](=O)[O-] (nitric acid) = Cc1ccc([N+](=O)[O-])c(S(C)(=O)=O)c1CO + O (water) | nitration of the aromatic ring with nitric acid | -90 | -82 |